Computed binding of pairs of molecules (isolated molecules, best geometry found, against the relaxed molecules far apart, ±0.4 kJ/mol):

pair: energy gained on contact (kJ/mol)
- Cc1ccccc1 with C1CCCC1: 17.2
- C=C=CC(=O)O with O=c1cccc[nH]1: 29.5
- [C-]#[N+]CCl with O=c1cccc[nH]1: 39.7

22
C=C=CC(=O)O and O=c1cccc[nH]1, energy gained on contact 29.5 kJ/mol
C 2.205 -2.225 1.001
C 1.147 -1.776 1.610
C 0.057 -1.321 2.185
C -0.346 0.092 2.117
O -1.445 0.490 2.428
O 0.611 0.905 1.636
H 3.150 -2.306 1.521
H 2.134 -2.503 -0.042
H -0.639 -1.981 2.682
H 0.207 1.779 1.568
O 0.379 -1.725 -1.545
C -0.040 -0.575 -1.505
C 0.589 0.583 -2.102
C 0.047 1.824 -1.984
C -1.164 2.035 -1.263
C -1.770 0.958 -0.704
N -1.225 -0.283 -0.836
H 1.508 0.406 -2.639
H 0.543 2.669 -2.441
H -1.601 3.015 -1.165
H -2.677 1.016 -0.123
H -1.669 -1.075 -0.399

18
[C-]#[N+]CCl and O=c1cccc[nH]1, energy gained on contact 39.7 kJ/mol
C 1.583 -2.407 1.033
N 2.491 -1.754 0.697
C 3.495 -0.867 0.246
Cl 4.602 -1.686 -0.872
H 4.074 -0.520 1.093
H 3.003 -0.048 -0.269
O 1.025 0.820 -0.439
C -0.197 0.754 -0.326
C -1.132 1.795 -0.689
C -2.472 1.632 -0.522
C -3.007 0.429 0.016
C -2.138 -0.554 0.358
N -0.798 -0.385 0.187
H -0.709 2.700 -1.095
H -3.145 2.431 -0.803
H -4.066 0.291 0.153
H -2.441 -1.502 0.774
H -0.168 -1.130 0.457